# Geometry (calculated, gas phase, Å, at the energy minimum)

## CSSCc1ccncc1, C7H9NS2

19
C7H9NS2
H -2.0543 -2.0005 1.3596
H -0.2375 3.0503 0.3953
H -2.1153 -0.5328 -2.4710
H 2.5454 -0.6855 -1.2125
H 2.4688 -0.9695 0.5348
S 1.3512 1.7645 1.6658
N -2.2061 -1.2819 -0.5583
C -1.5002 -1.5668 0.5369
C -0.3070 2.2480 1.1239
H -0.8161 2.6097 2.0165
C -0.1735 -0.4765 -1.5585
C 2.0072 -0.4400 -0.2956
H -0.8485 1.4018 0.7113
H 0.3083 -0.0291 -2.4175
C -0.1334 -1.3359 0.6597
S 2.3077 1.3490 -0.0753
C -1.5328 -0.7503 -1.5852
C 0.5549 -0.7709 -0.4075
H 0.3811 -1.5836 1.5777

Rotational constants (GHz): 1.729, 0.696, 0.612

## C[Si](C)(C)CSSCC(N)=O, C6H15NOS2Si

26
C6H15NOS2Si
H 2.1986 1.9085 0.9558
S -0.7918 1.2028 0.3191
H -0.6274 -3.4049 0.0886
H 0.0057 2.1801 4.4075
C 0.1261 0.3848 -0.9994
Si -0.5416 -1.3621 -1.2974
H 2.1255 3.5649 1.5594
H -2.9337 -0.8321 -0.9199
C 0.4390 -2.0719 -2.7170
H -0.4845 3.0493 2.9934
C -2.3500 -1.2563 -1.7376
N 0.2355 2.5883 3.5197
H -0.8607 -1.9666 1.0834
H 0.3217 -1.4702 -3.6191
H 0.1061 -3.0853 -2.9469
O 2.1028 1.3130 3.3801
H 1.5023 -2.1177 -2.4787
H -2.7514 -2.2467 -1.9574
C -0.2966 -2.3771 0.2455
S 0.1111 3.0244 0.4826
H -2.5052 -0.6298 -2.6170
C 1.3176 2.0898 2.8742
H 0.0470 0.9765 -1.9125
H 0.7544 -2.4041 0.5361
H 1.1787 0.3146 -0.7174
C 1.5707 2.6278 1.4748

Rotational constants (GHz): 1.222, 0.341, 0.314

## C[Si](C)(C)CSSC[C@@H]1CO1, C7H16OS2Si

27
C7H16OS2Si
C -3.3034 -0.0774 -1.6390
H 1.0084 1.9471 0.7496
O -1.9476 0.1522 -1.2418
H 1.7332 -2.6574 -0.6525
C 2.9375 -0.5914 1.7141
H 0.2874 -1.7247 -1.0691
C 1.0216 -1.9166 -0.2851
H 3.6947 -0.4187 -1.4839
S -2.1012 1.6597 1.8915
C 0.5632 0.9730 0.5449
C 2.9203 0.3023 -1.2176
H 2.3387 -0.9386 2.5571
H 3.7132 -1.3351 1.5265
H 3.4131 1.2402 -0.9583
H 3.4276 0.3360 2.0134
C -2.9756 0.9591 -0.6603
C -3.2418 0.7594 0.7989
Si 1.8814 -0.3349 0.1969
H 2.3086 0.4771 -2.1034
H -4.2314 1.1517 1.0442
H -2.9584 1.9904 -0.9962
H -3.7199 -1.0152 -1.2933
S -0.4559 0.4645 1.9439
H -3.5351 0.2030 -2.6581
H -0.0639 1.0394 -0.3440
H 0.4916 -2.3472 0.5647
H -3.2062 -0.2978 1.0569

Rotational constants (GHz): 1.036, 0.440, 0.352

## C[Si](C)(C)CSSCCC(=O)O, C7H16O2S2Si

28
C7H16O2S2Si
H -0.2756 0.2193 -2.5774
H -1.3749 1.4265 1.7878
C 0.2795 2.7741 2.1264
H 1.9162 -3.4624 -2.2087
H -2.1838 -2.2093 -2.1752
H -0.6179 -2.1317 0.9415
C 0.5691 -0.4669 -2.5002
H 0.8212 -0.8002 -3.5081
H 2.4917 -2.5216 -0.8314
H -1.5727 -3.6962 -1.4491
O 0.3151 5.0382 1.4649
C -1.3081 -2.8539 -2.0895
C -0.4994 4.0063 1.7649
C 1.6304 -3.0515 -1.2392
Si 0.1578 -1.9214 -1.4081
H 0.9894 3.0273 2.9138
O -1.6990 4.0964 1.7303
H 1.4195 0.0930 -2.1095
H -1.1531 1.8712 3.4710
C -0.3388 -1.2908 0.3046
H -1.0866 -3.2479 -3.0826
C -0.6241 1.6339 2.5477
S 0.2968 0.1152 2.9112
H 0.8733 2.4865 1.2565
S 1.0263 -0.4002 1.0815
H -0.2603 5.7804 1.2415
H 1.4087 -3.8870 -0.5738
H -1.2008 -0.6273 0.2096

Rotational constants (GHz): 0.967, 0.256, 0.230

## C[Si](C)(C)CSSCCN, C6H17NS2Si

27
C6H17NS2Si
H 4.0807 -0.8142 -1.6985
S -1.9288 2.0472 0.5166
H 0.1185 0.5243 -1.3492
H -2.4771 0.6171 -1.3292
S -0.4228 0.7561 0.9795
H -4.0217 1.0206 1.9713
C -3.7118 -0.0916 0.3008
H 0.9303 -2.1745 0.8636
Si 2.1547 -0.3183 -0.2275
H 0.9261 -2.3633 -0.8886
H -4.3278 -0.6738 -0.3867
C 3.2074 -0.1634 -1.7614
H -5.0217 -0.2556 1.8595
H 2.4988 0.1319 2.1819
H 3.4418 1.2461 1.1957
H -3.7896 1.7147 -0.8633
C -3.0415 1.0151 -0.4868
N -4.5810 0.4791 1.3234
C 3.1110 0.2103 1.2828
H -2.9367 -0.7589 0.6948
H 2.6473 -0.4434 -2.6546
H 3.9953 -0.4133 1.4222
H 3.5626 0.8591 -1.8956
C 1.5388 -2.0684 -0.0351
H 2.3709 -2.7705 0.0365
H 1.0064 1.8583 -0.5949
C 0.6698 0.8294 -0.4571

Rotational constants (GHz): 1.665, 0.346, 0.335

## C[Si](C)(C)CSSC[Si](C)(C)C, C8H22S2Si2

34
C8H22S2Si2
H 1.2580 1.5416 -3.3799
C -1.6602 3.0063 -3.1387
H 1.7014 -3.5825 2.9820
Si 1.2037 -1.1634 3.1528
C 0.9666 -0.9199 1.2938
H 0.0794 -0.2217 5.1455
Si -1.1837 1.2010 -3.1458
H -1.0758 -0.4795 3.8367
H 1.2082 -3.1545 4.6207
H -0.0012 -3.3176 3.3467
H -3.4359 0.2659 -3.5667
H -2.1843 -0.8622 -4.0802
S -0.6690 -1.4800 0.7744
H 3.6803 -1.1565 3.0271
H 0.4995 1.3193 -4.9563
H 1.7252 -1.4792 0.7438
C 0.4978 0.9761 -3.9208
H -1.7182 3.3948 -4.1565
H 3.0614 0.4718 3.3058
H 3.1282 -0.6855 4.6333
H -2.5742 0.5373 -5.0815
H -2.6330 3.1566 -2.6693
C -2.4623 0.1918 -4.0527
H -0.3565 1.2250 -0.8153
H 1.0783 0.1406 1.0550
S -0.6938 -1.1142 -1.2306
H -2.0771 0.8049 -0.8618
H -0.9285 3.6059 -2.5957
C 1.0098 -2.9716 3.5637
C -1.1121 0.6382 -1.3432
C 2.9282 -0.5791 3.5660
H 0.0084 0.9083 3.7934
C -0.0638 -0.1454 4.0669
H 0.7951 -0.0728 -3.9127

Rotational constants (GHz): 1.147, 0.194, 0.187